# Bond strengths of C#Cc1cc(CN)nc(C(C)=O)n1 (computed, gas phase, 298.15 K, ±2 kJ/mol)

| bond | radicals formed | bond dissociation enthalpy (kJ/mol) |
| --- | --- | --- |
| C-H | C#Cc1cc([CH]N)nc(C(C)=O)n1 + [H] | 308.1 |
| C-N | C#Cc1cc([CH2])nc(C(C)=O)n1 + [NH2] | 320.1 |
| C-C | C#Cc1cc(CN)nc([C]=O)n1 + [CH3] | 362.3 |
| C-C | C#Cc1cc(CN)n[c]n1 + C[C]=O | 381.3 |
| C-C | C#Cc1c[c]nc(C(C)=O)n1 + [CH2]N | 390.4 |
| C-H | C#Cc1cc(CN)nc(C([CH2])=O)n1 + [H] | 400.4 |
| N-H | C#Cc1cc(C[NH])nc(C(C)=O)n1 + [H] | 417.1 |
| C-H | C#Cc1[c]c(CN)nc(C(C)=O)n1 + [H] | 481.5 |
| C-C | [C]#C + CC(=O)c1n[c]cc(CN)n1 | 553.9 |
| C-H | [C]#Cc1cc(CN)nc(C(C)=O)n1 + [H] | 560.1 |